## Proton affinities of COc1cc(OC(C)=O)nc([N+](=O)[O-])n1, calculated (gas phase, 298.15 K, ±0.6 kcal/mol)

ion formed: atom | proton affinity (kcal/mol)
COc1cc(OC(C)=O)[nH+]c([N+](=O)[O-])n1: N | 212.9
COc1cc(OC(C)=O)nc([N+](=O)[O-])[nH+]1: N | 208.3
C[OH+]c1cc(OC(C)=O)nc([N+](=O)[O-])n1: O | 169.2